Reaction enthalpies from bond strengths, calculated (gas phase, 298.15 K, bond dissociation enthalpies in kJ/mol, machine-learned potential, ±2 kJ/mol)

C[Si](C)(C)C(O)CCC#N + [H][H] (hydrogen) → CC(O)[Si](C)(C)C + CC#N (acetonitrile)
Broken: C-C in C[Si](C)(C)C(O)CCC#N 340.1, H-H in [H][H] (hydrogen) 435.4
Formed: C-H in CC(O)[Si](C)(C)C 412.1, C-H in CC#N (acetonitrile) 403.1
ΔH = 775.5 - 815.2 = -39.7 kJ/mol

C[Si](C)(C)C(O)CCCl + CCl (chloromethane) → C (methane) + C[Si](C)(C)C(O)(Cl)CCCl
Broken: H-C in C[Si](C)(C)C(O)CCCl 369.5, C-Cl in CCl (chloromethane) 349.7
Formed: H-C in C (methane) 438.0, C-Cl in C[Si](C)(C)C(O)(Cl)CCCl 331.6
ΔH = 719.2 - 769.6 = -50.4 kJ/mol

C[Si](C)(C)C(O)COc1ccccc1 + F (hydrogen fluoride) → C[Si](C)(C)C(F)COc1ccccc1 + O (water)
Broken: C-O in C[Si](C)(C)C(O)COc1ccccc1 374.3, F-H in F (hydrogen fluoride) 570.3
Formed: C-F in C[Si](C)(C)C(F)COc1ccccc1 443.4, O-H in O (water) 496.4
ΔH = 944.6 - 939.8 = 4.8 kJ/mol